**Calculated deprotonation enthalpies (isolated molecules, 298.15 K, ±2 kJ/mol)**

COC(=O)C1CCC(=O)C(N)C1:

ion formed	atom	deprotonation enthalpy (kJ/mol)
COC(=O)C1C[CH-]C(=O)C(N)C1	C	1505
COC(=O)C1CCC(=O)[C-](N)C1	C	1507
COC(=O)[C-]1CCC(=O)C(N)C1	C	1509
COC(=O)C1CCC(=O)C([NH-])C1	N	1579

COC(=O)C1CCC(=O)C(NC(C)=O)C1:

ion formed	atom	deprotonation enthalpy (kJ/mol)
COC(=O)C1CCC(=O)[C-](NC(C)=O)C1	C	1477
COC(=O)C1C[CH-]C(=O)C(NC(C)=O)C1	C	1480
COC(=O)C1CCC(=O)C([N-]C(C)=O)C1	N	1491
COC(=O)[C-]1CCC(=O)C(NC(C)=O)C1	C	1500
[CH2-]C(=O)NC1CC(C(=O)OC)CCC1=O	C	1553

COC(=O)C1CCC(=O)C(O)C1:

ion formed	atom	deprotonation enthalpy (kJ/mol)
COC(=O)C1C[CH-]C(=O)C(O)C1	C	1488
COC(=O)C1CCC(=O)[C-](O)C1	C	1500
COC(=O)[C-]1CCC(=O)C(O)C1	C	1504
COC(=O)C1CCC(=O)C([O-])C1	O	1512

COC(=O)C1CCC(=O)C(OC(C)=O)C1:

ion formed	atom	deprotonation enthalpy (kJ/mol)
COC(=O)C1C[CH-]C(=O)C(OC(C)=O)C1	C	1496
COC(=O)[C-]1CCC(=O)C(OC(C)=O)C1	C	1497
COC(=O)C1CCC(=O)[C-](OC(C)=O)C1	C	1502
[CH2-]C(=O)OC1CC(C(=O)OC)CCC1=O	C	1518

COC(=O)C1CCC(=O)C(OC)C1:

ion formed	atom	deprotonation enthalpy (kJ/mol)
COC(=O)C1C[CH-]C(=O)C(OC)C1	C	1509
COC(=O)[C-]1CCC(=O)C(OC)C1	C	1514
COC(=O)C1CCC(=O)[C-](OC)C1	C	1514

COC1CC(C(=O)O)CCC1=O:

ion formed	atom	deprotonation enthalpy (kJ/mol)
COC1CC(C(=O)[O-])CCC1=O	O	1401
COC1C[C-](C(=O)O)CCC1=O	C	1500
COC1CC(C(=O)O)C[CH-]C1=O	C	1501
CO[C-]1CC(C(=O)O)CCC1=O	C	1510